Enthalpies of isomers of C7H10F3NO2 (computed, gas phase, 298.15 K, ±0.01 eV)

{"isomer": "O=[N+]([O-])[C@H]1CCC[C@H](C(F)(F)F)C1", "relative_enthalpy_ev": 0.000}
{"isomer": "O=[N+]([O-])[C@H]1CCC[C@@H](C(F)(F)F)C1", "relative_enthalpy_ev": 0.003}